Electron affinities of radicals (calculated, isolated molecules, 298.15 K, from a machine-learned potential, ±0.6 kcal/mol):

| radical | anion | electron affinity (kcal/mol) |
| --- | --- | --- |
| O=C([CH]Cl)OCCc1ccccc1 | O=C([CH-]Cl)OCCc1ccccc1 | 48.2 |